# Enthalpies of isomers, computed (isolated molecules, 298.15 K, machine-learned potential, ±0.4 kcal/mol)

## C13H14ClFN2O3

| isomer | enthalpy above the lowest of these (kcal/mol) |
| --- | --- |
| C[C@@H](/C=C/[C@]1([N+](=O)[O-])COC[C@H]1F)c1ccc(Cl)cn1 | 0.1 |
| C[C@@H](/C=C/[C@@]1([N+](=O)[O-])COC[C@H]1F)c1ccc(Cl)cn1 | 0.1 |
| C[C@@H](/C=C/[C@@]1([N+](=O)[O-])COC[C@@H]1F)c1ccc(Cl)cn1 | 0.1 |
| C[C@@H](/C=C/[C@]1([N+](=O)[O-])COC[C@@H]1F)c1ccc(Cl)cn1 | 0.0 |

## C6H11N5

| isomer | enthalpy above the lowest of these (kcal/mol) |
| --- | --- |
| CC(C)NNc1cncnn1 | 15.4 |
| CNc1cnc(N(C)C)nn1 | 0.0 |